# Computed reaction energies (isolated molecules, 298.15 K, machine-learned potential, ±0.03 eV)

reaction	type	reaction enthalpy (eV)	ΔG (eV)	log10 K
O=[N+]([O-])OC1(Cl)CC([N+](=O)[O-])CO1 + Cl ⇌ O=[N+]([O-])OC1CC([N+](=O)[O-])CO1 + ClCl	reverse of the chlorination of a saturated carbon	1.034	0.999	-16.9
O=[N+]([O-])OC1OCC([N+](=O)[O-])C1Cl + Cl ⇌ O=[N+]([O-])OC1CC([N+](=O)[O-])CO1 + ClCl	reverse of the chlorination of a saturated carbon	1.014	1.000	-16.9
O=[N+]([O-])OC1CC(Cl)CO1 + Cl ⇌ O=[N+]([O-])OC1CCCO1 + ClCl	reverse of the chlorination of a saturated carbon	1.215	1.195	-20.2
OC1CCCO1 + O[N+](=O)[O-] ⇌ O=[N+]([O-])OC1CCCO1 + O	reverse of the hydrolysis of the nitrate	-0.151	-0.089	1.5
O=C1CC(Br)CO1 + [H][H] ⇌ OC1CC(Br)CO1	reverse of the loss of hydrogen from the alcohol	-0.213	0.145	-2.5
OC1(Cl)CC(Br)CO1 + Cl ⇌ OC1CC(Br)CO1 + ClCl	reverse of the chlorination of a saturated carbon	1.438	1.398	-23.6
C1=CC(Cc2ccccc2)CO1 + O ⇌ OC1CC(Cc2ccccc2)CO1	reverse of the loss of water	-0.688	-0.172	2.9
OC1CC(Cc2ccccc2Cl)CO1 + Cl ⇌ OC1CC(Cc2ccccc2)CO1 + ClCl	reverse of the chlorination of the aromatic ring	1.302	1.282	-21.7
OC1OCC(Cl)C1Cl + Cl ⇌ OC1CC(Cl)CO1 + ClCl	reverse of the chlorination of a saturated carbon	1.196	1.161	-19.6
OC1CC(Cl)(Cl)CO1 + Cl ⇌ OC1CC(Cl)CO1 + ClCl	reverse of the chlorination of a saturated carbon	1.163	1.129	-19.1
O=C1CC(F)CO1 + [H][H] ⇌ OC1CC(F)CO1	reverse of the loss of hydrogen from the alcohol	-0.210	0.160	-2.7
OC1CC(F)(Cl)CO1 + Cl ⇌ OC1CC(F)CO1 + ClCl	reverse of the chlorination of a saturated carbon	1.260	1.224	-20.7
OC1OCC(S)C1Cl + Cl ⇌ OC1CC(S)CO1 + ClCl	reverse of the chlorination of a saturated carbon	1.263	1.220	-20.6
OC1CC(S)(Cl)CO1 + Cl ⇌ OC1CC(S)CO1 + ClCl	reverse of the chlorination of a saturated carbon	1.227	1.185	-20.0
O=[N+]([O-])c1ccccc1C1COC(O)C1 + O ⇌ OC1CC(c2ccccc2)CO1 + O[N+](=O)[O-]	reverse of the nitration of the aromatic ring with nitric acid	1.192	1.122	-19.0
O=[N+]([O-])c1cccc(C2COC(O)C2)c1 + O ⇌ OC1CC(c2ccccc2)CO1 + O[N+](=O)[O-]	reverse of the nitration of the aromatic ring with nitric acid	1.344	1.273	-21.5